Computed bonds broken and formed (gas phase, 298.15 K, bond dissociation enthalpies in kcal/mol, ±0.6 kcal/mol):

COC(=O)CSSCC(C)(C)C + O (water) → CC(C)(C)CSSCC(=O)O + CO (methanol); broken C-O in COC(=O)CSSCC(C)(C)C 99.1, O-H in O (water) 118.6; formed C-O in CC(C)(C)CSSCC(=O)O 107.9, O-H in CO (methanol) 104.7; ΔH 217.7 - 212.6 = 5.1 kcal/mol